Calculated conformers (isolated molecules, atoms numbered as in the SMILES, hydrogens last, from a machine-learned potential, ±0.4 kJ/mol):

O=C(Oc1cnc2ccccc2c1)c1ccccc1

conformer: shape | energy above the lowest (kJ/mol)
1: O1-C2-O3-C4 -1°; C2-O3-C4-C5 -133°; O1-C2-C14-C15 1° | 0.0
2: O1-C2-O3-C4 3°; C2-O3-C4-C5 63°; O1-C2-C14-C15 2° | 0.2
3: O1-C2-O3-C4 140°; C2-O3-C4-C5 143°; O1-C2-C14-C15 149° | 26.3

O=C(Oc1cnc2ccccc2c1)c1ccccn1

1: O1-C2-O3-C4 0°; C2-O3-C4-C5 139°; O1-C2-C14-C15 0° | 0.0
2: O1-C2-O3-C4 -2°; C2-O3-C4-C5 -63°; O1-C2-C14-C15 1° | 0.1
3: O1-C2-O3-C4 -1°; C2-O3-C4-C5 -94°; O1-C2-C14-C15 -1° | 1.4
4: O1-C2-O3-C4 0°; C2-O3-C4-C5 -138°; O1-C2-C14-C15 175° | 5.5
5: O1-C2-O3-C4 0°; C2-O3-C4-C5 64°; O1-C2-C14-C15 -178° | 6.2

O=C(Oc1cnc[nH]1)[C@@]1(CO[C@@H]2CCCN2)C[C@@H](F)NCN1

1: O1-C2-O3-C4 -13°; C2-O3-C4-C5 119°; O1-C2-C9-C10 -60°; C2-C9-C10-O11 179°; C9-C10-O11-C12 175°; C2 on C9 axial; C10 on C9 equatorial; F19 on C18 axial; hydrogen bond N22-H···O11 2.23 Å | 0.0
2: O1-C2-O3-C4 -8°; C2-O3-C4-C5 10°; O1-C2-C9-C10 111°; C2-C9-C10-O11 -83°; C9-C10-O11-C12 62°; C2 on C9 axial; C10 on C9 equatorial; F19 on C18 axial | 1.9
3: O1-C2-O3-C4 1°; C2-O3-C4-C5 1°; O1-C2-C9-C10 116°; C2-C9-C10-O11 -52°; C9-C10-O11-C12 -121°; C2 on C9 axial; C10 on C9 equatorial; F19 on C18 axial | 3.9
4: O1-C2-O3-C4 -5°; C2-O3-C4-C5 -171°; O1-C2-C9-C10 94°; C2-C9-C10-O11 65°; C9-C10-O11-C12 -174°; C2 on C9 axial; C10 on C9 equatorial; F19 on C18 axial; hydrogen bond N8-H···O1 2.06 Å | 4.4
5: O1-C2-O3-C4 2°; C2-O3-C4-C5 -11°; O1-C2-C9-C10 108°; C2-C9-C10-O11 -176°; C9-C10-O11-C12 178°; C2 on C9 axial; C10 on C9 equatorial; F19 on C18 axial | 13.4

O=C(Oc1cnc[nH]1)[C@@]1(CO[C@@H]2CCCN2)C[C@H](F)NCN1

1: O1-C2-O3-C4 -11°; C2-O3-C4-C5 -173°; O1-C2-C9-C10 116°; C2-C9-C10-O11 -49°; C9-C10-O11-C12 165°; C2 on C9 equatorial; C10 on C9 axial; F19 on C18 axial; hydrogen bond N8-H···O1 2.05 Å | 0.0
2: O1-C2-O3-C4 1°; C2-O3-C4-C5 178°; O1-C2-C9-C10 -79°; C2-C9-C10-O11 -60°; C9-C10-O11-C12 -177°; hydrogen bond N8-H···O1 2.05 Å | 0.9
3: O1-C2-O3-C4 -4°; C2-O3-C4-C5 3°; O1-C2-C9-C10 133°; C2-C9-C10-O11 -47°; C9-C10-O11-C12 172°; C2 on C9 equatorial; C10 on C9 axial; F19 on C18 axial | 1.1
4: O1-C2-O3-C4 -3°; C2-O3-C4-C5 10°; O1-C2-C9-C10 110°; C2-C9-C10-O11 -39°; C9-C10-O11-C12 -90°; C2 on C9 equatorial; C10 on C9 axial; F19 on C18 axial; hydrogen bond N22-H···N16 2.09 Å | 19.7
5: O1-C2-O3-C4 0°; C2-O3-C4-C5 5°; O1-C2-C9-C10 -109°; C2-C9-C10-O11 -177°; C9-C10-O11-C12 178°; C2 on C9 axial; C10 on C9 equatorial; F19 on C18 equatorial | 22.6